**Proton affinities of Cn1cnc(C(N)=O)n1, computed (gas phase, 298.15 K, ±2 kJ/mol)**

ion formed            atom  proton affinity (kJ/mol)
Cn1c[nH+]c(C(N)=O)n1  N     922
Cn1cnc(C(N)=[OH+])n1  O     914
Cn1cnc(C(N)=O)[nH+]1  N     880